## Conformers (calculated, gas phase, atoms numbered as in the SMILES, hydrogens last, from a machine-learned potential, ±0.4 kJ/mol)

### C=CCC(=O)N[C@H]1NCC[C@](F)(OC(F)(F)F)[C@@H]1C(C)(C)C

conformer	shape	ΔE (kJ/mol)
1	C1-C2-C3-C4 110°; C2-C3-C4-O5 -102°; C3-C4-N6-C7 -172°; C4-N6-C7-N8 63°; C10-C11-O13-C14 144°; N6 on C7 axial; F12 on C11 axial; O13 on C11 equatorial; C19 on C18 axial	0.0
2	C1-C2-C3-C4 127°; C2-C3-C4-O5 64°; C3-C4-N6-C7 -178°; C4-N6-C7-N8 68°; C10-C11-O13-C14 38°; N6 on C7 axial; F12 on C11 axial; O13 on C11 equatorial; C19 on C18 axial	1.2
3	C1-C2-C3-C4 120°; C2-C3-C4-O5 75°; C3-C4-N6-C7 -178°; C4-N6-C7-N8 96°; C10-C11-O13-C14 49°; N6 on C7 equatorial; F12 on C11 equatorial; O13 on C11 axial; C19 on C18 equatorial	2.7
4	C1-C2-C3-C4 110°; C2-C3-C4-O5 150°; C3-C4-N6-C7 -166°; C4-N6-C7-N8 90°; C10-C11-O13-C14 48°; N6 on C7 equatorial; F12 on C11 equatorial; O13 on C11 axial; C19 on C18 equatorial	11.9
5	C1-C2-C3-C4 -123°; C2-C3-C4-O5 -81°; C3-C4-N6-C7 -166°; C4-N6-C7-N8 89°; C10-C11-O13-C14 49°; N6 on C7 equatorial; F12 on C11 equatorial; O13 on C11 axial; C19 on C18 equatorial	17.1

### C=CCC(=O)N[C@H]1NCC[C@@](F)(OC(F)(F)F)[C@H]1C(C)(C)C

conformer	shape	ΔE (kJ/mol)
1	C1-C2-C3-C4 -108°; C2-C3-C4-O5 -150°; C3-C4-N6-C7 -180°; C4-N6-C7-N8 67°; C10-C11-O13-C14 -50°; N6 on C7 axial; F12 on C11 equatorial; O13 on C11 axial; C19 on C18 equatorial; hydrogen bond N6-H···O13 2.15 Å	0.0
2	C1-C2-C3-C4 122°; C2-C3-C4-O5 67°; C3-C4-N6-C7 -179°; C4-N6-C7-N8 71°; C10-C11-O13-C14 -81°; N6 on C7 axial; F12 on C11 equatorial; O13 on C11 axial; C19 on C18 equatorial; hydrogen bond N6-H···O13 2.10 Å	7.1
3	C1-C2-C3-C4 -113°; C2-C3-C4-O5 105°; C3-C4-N6-C7 179°; C4-N6-C7-N8 70°; C10-C11-O13-C14 -50°; N6 on C7 axial; F12 on C11 equatorial; O13 on C11 axial; C19 on C18 equatorial; hydrogen bond N6-H···O13 2.14 Å	9.8
4	C1-C2-C3-C4 119°; C2-C3-C4-O5 74°; C3-C4-N6-C7 178°; C4-N6-C7-N8 97°; C10-C11-O13-C14 -81°; N6 on C7 axial; F12 on C11 equatorial; O13 on C11 axial; C19 on C18 equatorial; hydrogen bond N6-H···O13 2.11 Å	21.6
5	C1-C2-C3-C4 -9°; C2-C3-C4-O5 88°; C3-C4-N6-C7 172°; C4-N6-C7-N8 65°; C10-C11-O13-C14 -72°; hydrogen bond N6-H···O13 2.23 Å; hydrogen bond N8-H···O5 2.29 Å	32.4

### Clc1ccc([C@H]2N[C@H]2C2CC2)cc1

conformer	shape	ΔE (kJ/mol)
1	C4-C5-C6-N7 25°; N7-C8-C9-C10 10°	0.0
2	C4-C5-C6-N7 3°; N7-C8-C9-C10 -105°	1.2
3	C4-C5-C6-N7 35°; N7-C8-C9-C10 -101°	9.6
4	C4-C5-C6-N7 -165°; N7-C8-C9-C10 134°	11.5
5	C4-C5-C6-N7 39°; N7-C8-C9-C10 14°	13.1

### Clc1ccc([C@H]2N[C@@H]2C2CC2)cc1

conformer	shape	ΔE (kJ/mol)
1	C4-C5-C6-N7 168°; N7-C8-C9-C10 100°	0.0
2	C4-C5-C6-N7 -119°; N7-C8-C9-C10 51°	3.7
3	C4-C5-C6-N7 74°; N7-C8-C9-C10 108°	9.4
4	C4-C5-C6-N7 58°; N7-C8-C9-C10 177°	9.5